**Reaction energies (calculated, gas phase, 298.15 K, ±3 kJ/mol)**

reaction: ΔH (kJ/mol) | Gibbs energy of reaction (kJ/mol)
C=Cc1cccc(C(=O)NCC=O)c1 + methylamine (CN) → C=Cc1cccc(C(=O)NCC=NC)c1 + water (O): -26.1 | -19.8
C=Cc1cccc(C(=O)NCC=O)c1 + methane (C) → C=Cc1cccc(C)c1 + O=CCNC=O: 36.5 | 22.9
C=Cc1cccc(C(=O)NCC=O)c1 + chlorine (ClCl) → C=Cc1cccc(C(=O)NCC=O)c1Cl + hydrogen chloride (Cl): -105.9 | -101.9
C=Cc1cccc(C(=O)NCC=O)c1 + hydrogen cyanide (C#N) → C=Cc1cccc(C(=O)NCC(O)C#N)c1: -64.3 | -13.7
C=Cc1cccc(C(=O)NCC=O)c1 + water (O) → C=Cc1cccc(C(=O)O)c1 + NCC=O: 23.9 | 16.1
C=Cc1cccc(C(=O)NCC=O)c1 + water (O) → C=Cc1cccc(C(=O)NCC(O)O)c1: -39.4 | 11.4
C=Cc1cccc(C(=O)NCC=O)c1 + hydrogen chloride (Cl) → O=CCNC(=O)c1cccc(CCCl)c1: -54.1 | -9.5
C=Cc1cccc(C(=O)NCC=O)c1 + 1,3-butadiene (C=CC=C) → O=CCNC(=O)c1cccc(C2CC=CCC2)c1: -157.3 | -94.0
C=Cc1cccc(C(=O)NCCC)c1 + hydrogen chloride (Cl) → CCCNC(=O)c1cccc(C(C)Cl)c1: -60.6 | -14.6
C=Cc1cccc(C(=O)NCCC)c1 + nitric acid (O[N+](=O)[O-]) → C=Cc1cc(C(=O)NCCC)ccc1[N+](=O)[O-] + water (O): -109.2 | -100.6
C=Cc1cccc(C(=O)NCCC)c1 + nitric acid (O[N+](=O)[O-]) → C=Cc1ccc([N+](=O)[O-])c(C(=O)NCCC)c1 + water (O): -108.8 | -100.6
C=Cc1cccc(C(=O)NCCC)c1 + water (O) → C=Cc1cccc(C(=O)O)c1 + CCCN: 25.0 | 18.6
C=Cc1cccc(C(=O)NCCC)c1 + chlorine (ClCl) → C=Cc1cc(C(=O)NCCC)ccc1Cl + hydrogen chloride (Cl): -120.0 | -116.6
C=Cc1cccc(C(=O)NCCC)c1 + methane (C) → C=Cc1cccc(C)c1 + CCCNC=O: 35.5 | 21.0
C=Cc1cccc(C(=O)NCCC)c1 + water (O) → CCCNC(=O)c1cccc(C(C)O)c1: -42.2 | 5.5
C=Cc1cccc(C(=O)NCCC)c1 + hydrogen bromide (Br) → CCCNC(=O)c1cccc(C(C)Br)c1: -68.9 | -21.4
C=Cc1cccc(C(=O)NCCO)c1 + hydrogen chloride (Cl) → O=C(NCCO)c1cccc(CCCl)c1: -52.3 | -7.8
C=Cc1cccc(C(=O)NCCO)c1 + nitric acid (O[N+](=O)[O-]) → C=Cc1cc(C(=O)NCCO)cc([N+](=O)[O-])c1 + water (O): -124.2 | -118.1
C=Cc1cccc(C(=O)NCCO)c1 + hydrogen chloride (Cl) → CC(Cl)c1cccc(C(=O)NCCO)c1: -58.9 | -12.5
C=Cc1cccc(C(=O)NCCO)c1 + methane (C) → C=Cc1cccc(C(=O)NC)c1 + ethanol (CCO): 26.3 | 12.2
C=Cc1cccc(C(=O)NCCO)c1 + chlorine (ClCl) → C=Cc1cccc(C(=O)NCCO)c1Cl + hydrogen chloride (Cl): -107.6 | -103.7
C=Cc1cccc(C(=O)NCCO)c1 + nitric acid (O[N+](=O)[O-]) → C=Cc1ccc([N+](=O)[O-])c(C(=O)NCCO)c1 + water (O): -110.3 | -103.8
C=Cc1cccc(C(=O)NCCO)c1 + methane (C) → C=Cc1cccc(C(=O)NCC)c1 + methanol (CO): 30.7 | 19.2
C=Cc1cccc(C(=O)NCCO)c1 + 1,3-butadiene (C=CC=C) → O=C(NCCO)c1cccc(C2CC=CCC2)c1: -157.0 | -94.0
C=Cc1cccc(C(=O)NCCl)c1 + nitric acid (O[N+](=O)[O-]) → C=Cc1cccc(C(=O)NCCl)c1[N+](=O)[O-] + water (O): -95.5 | -88.3
C=Cc1cccc(C(=O)NCCl)c1 + water (O) → C=Cc1cccc(C(=O)NCO)c1 + hydrogen chloride (Cl): 1.5 | 4.9
C=Cc1cccc(C(=O)NCCl)c1 + chlorine (ClCl) → C=Cc1cccc(C(=O)NCCl)c1Cl + hydrogen chloride (Cl): -101.1 | -97.3
C=Cc1cccc(C(=O)NCCl)c1 + chlorine (ClCl) → C=Cc1cc(Cl)cc(C(=O)NCCl)c1 + hydrogen chloride (Cl): -120.4 | -118.0
C=Cc1cccc(C(=O)NCCl)c1 + nitric acid (O[N+](=O)[O-]) → C=Cc1ccc([N+](=O)[O-])c(C(=O)NCCl)c1 + water (O): -102.9 | -95.2
C=Cc1cccc(C(=O)NCCl)c1 + hydrogen chloride (Cl) → O=C(NCCl)c1cccc(CCCl)c1: -54.8 | -8.0
C=Cc1cccc(C(=O)NCCl)c1 + water (O) → O=C(NCCl)c1cccc(CCO)c1: -30.4 | 17.4
C=Cc1cccc(C(=O)NCCl)c1 + water (O) → C=Cc1cccc(C(=O)O)c1 + NCCl: 2.7 | -3.3